**Bond dissociation enthalpies (calculated, gas phase, 298.15 K, ±0.5 kcal/mol)**

C#CN1CC(CO)CC1=O:

bond: radicals formed; bond dissociation enthalpy (kcal/mol)
C-N: [C]#C + O=C1CC(CO)C[N]1; 123.6
C-H: [C]#CN1CC(CO)CC1=O + [H]; 122.8
O-H: C#CN1CC(C[O])CC1=O + [H]; 105.5
C-H: C#CN1C[C](CO)CC1=O + [H]; 98.1
C-H: C#CN1CC([CH]O)CC1=O + [H]; 95.3
C-H: C#CN1CC(CO)[CH]C1=O + [H]; 95.3
C-H: C#CN1[CH]C(CO)CC1=O + [H]; 95.2
C-O: C#CN1CC([CH2])CC1=O + [OH]; 94.9
C-C: C#CN1C[CH]CC1=O + [CH2]O; 85.5

C=CCCC(=O)N(C)C:

C-H: [CH]=CCCC(=O)N(C)C + [H]; 110.8
C-H: C=[C]CCC(=O)N(C)C + [H]; 107.8
C-C: [CH]=C + [CH2]CC(=O)N(C)C; 100.7
C-H: C=CC[CH]C(=O)N(C)C + [H]; 95.0
C-H: [CH2]N(C)C(=O)CCC=C + [H]; 91.8
C-N: C=CCC[C]=O + C[N]C; 90.2
C-N: C=CCCC(=O)[N]C + [CH3]; 88.6
C-H: C=C[CH]CC(=O)N(C)C + [H]; 85.7
C-C: [CH2]CC=C + CN(C)[C]=O; 85.4
C-C: [CH2]C=C + [CH2]C(=O)N(C)C; 72.2

O=C1NCC1CCO:

N-H: O=C1[N]CC1CCO + [H]; 109.8
O-H: [O]CCC1CNC1=O + [H]; 107.3
C-H: O=C1NCC1[CH]CO + [H]; 99.2
C-H: O=C1N[CH]C1CCO + [H]; 98.7
C-O: [CH2]CC1CNC1=O + [OH]; 97.3
C-H: O=C1NC[C]1CCO + [H]; 96.2
C-C: O=C1[CH]CN1 + [CH2]CO; 93.9
C-H: O=C1NCC1C[CH]O + [H]; 93.4
C-C: [CH2]C1CNC1=O + [CH2]O; 89.0

CSCC(=O)CP(C)C:

C-H: [CH2]P(C)CC(=O)CSC + [H]; 97.9
C-H: [CH2]SCC(=O)CP(C)C + [H]; 94.5
C-H: CSCC(=O)[CH]P(C)C + [H]; 88.7
C-H: CS[CH]C(=O)CP(C)C + [H]; 85.4
C-C: CSC[C]=O + [CH2]P(C)C; 81.1
C-C: [CH2]SC + CP(C)C[C]=O; 76.6
C-S: [CH3] + CP(C)CC(=O)C[S]; 75.1
C-P: C[P]CC(=O)CSC + [CH3]; 74.0
C-P: [CH2]C(=O)CSC + C[P]C; 68.6
C-S: C[S] + [CH2]C(=O)CP(C)C; 68.0

COCc1ccc(F)cc1:

C-F: COCc1cc[c]cc1 + [F]; 126.6
C-H: COCc1c[c]c(F)cc1 + [H]; 115.0
C-H: COCc1[c]cc(F)cc1 + [H]; 113.1
C-C: [CH2]OC + Fc1cc[c]cc1; 99.7
C-H: [CH2]OCc1ccc(F)cc1 + [H]; 96.6
C-O: [CH3] + [O]Cc1ccc(F)cc1; 83.9
C-H: CO[CH]c1ccc(F)cc1 + [H]; 83.6
C-O: C[O] + [CH2]c1ccc(F)cc1; 73.0

C#CCC#CCC(C)C:

C-H: [C]#CCC#CCC(C)C + [H]; 133.4
C-C: [C]#CCC#C + [CH2]C(C)C; 126.0
C-C: [C]#C + [CH2]C#CCC(C)C; 110.7
C-C: C#C[CH2] + [C]#CCC(C)C; 110.4
C-H: C#CCC#CCC([CH2])C + [H]; 102.0
C-H: C#CCC#CC[C](C)C + [H]; 97.9
C-C: C#CCC#CC[CH]C + [CH3]; 89.8
C-H: C#CCC#C[CH]C(C)C + [H]; 89.8
C-H: C#C[CH]C#CCC(C)C + [H]; 80.2
C-C: C#CCC#C[CH2] + C[CH]C; 77.7

CS(=O)C=CCCl:

C-H: CS(=O)[C]=CCCl + [H]; 110.5
C-H: CS(=O)C=[C]CCl + [H]; 108.8
C-H: [CH2]S(=O)C=CCCl + [H]; 102.3
C-C: [CH]=CS(C)=O + [CH2]Cl; 99.0
C-H: CS(=O)C=C[CH]Cl + [H]; 83.3
C-Cl: [CH2]C=CS(C)=O + [Cl]; 69.1
C-S: C[S]=O + [CH]=CCCl; 65.4
C-S: [CH3] + O=[S]C=CCCl; 51.5

CC(C)c1cc(Cl)nc(O)n1:

C-O: CC(C)c1cc(Cl)n[c]n1 + [OH]; 118.2
C-H: CC(C)c1[c]c(Cl)nc(O)n1 + [H]; 117.1
O-H: CC(C)c1cc(Cl)nc([O])n1 + [H]; 103.7
C-H: [CH2]C(C)c1cc(Cl)nc(O)n1 + [H]; 102.5
C-C: C[CH]C + Oc1n[c]cc(Cl)n1; 100.1
C-Cl: CC(C)c1c[c]nc(O)n1 + [Cl]; 92.8
C-H: C[C](C)c1cc(Cl)nc(O)n1 + [H]; 86.5
C-C: [CH3] + C[CH]c1cc(Cl)nc(O)n1; 77.9